# Calculated conformers (gas phase, atoms numbered as in the SMILES, hydrogens last, ±0.4 kJ/mol)

## C#CC[C@@H]([SiH3])c1ccccc1

| conformer | shape | relative energy (kJ/mol) |
| --- | --- | --- |
| 1 | C2-C3-C4-Si5 175°; C3-C4-C6-C7 128° | 0.00 |
| 2 | C2-C3-C4-Si5 65°; C3-C4-C6-C7 -51° | 0.18 |
| 3 | C2-C3-C4-Si5 -54°; C3-C4-C6-C7 111° | 2.25 |

## CC[N@@]1C[C@@H]1C(=O)O

| conformer | shape | relative energy (kJ/mol) |
| --- | --- | --- |
| 1 | C1-C2-N3-C4 -154°; C4-C5-C6-O7 119°; C5-C6-O8-H17 -7°; hydrogen bond O8-H···N3 1.99 Å | 0.00 |
| 2 | C1-C2-N3-C4 88°; C4-C5-C6-O7 118°; C5-C6-O8-H17 -7°; hydrogen bond O8-H···N3 1.98 Å | 0.50 |
| 3 | C1-C2-N3-C4 -153°; C4-C5-C6-O7 -23°; C5-C6-O8-H17 -179° | 7.88 |
| 4 | C1-C2-N3-C4 89°; C4-C5-C6-O7 -25°; C5-C6-O8-H17 -179° | 8.47 |

## CC[N@@]1C[C@H]1C(=O)O

| conformer | shape | relative energy (kJ/mol) |
| --- | --- | --- |
| 1 | C1-C2-N3-C4 -152°; C4-C5-C6-O7 21°; C5-C6-O8-H17 179° | 0.00 |
| 2 | C1-C2-N3-C4 91°; C4-C5-C6-O7 21°; C5-C6-O8-H17 179° | 1.78 |
| 3 | C1-C2-N3-C4 -150°; C4-C5-C6-O7 -159°; C5-C6-O8-H17 180° | 7.64 |

## CC(=O)[C@@H]1CCC[C@H](Br)N1

| conformer | shape | relative energy (kJ/mol) |
| --- | --- | --- |
| 1 | C1-C2-C4-C5 -58°; hydrogen bond N10-H···O3 2.11 Å | 0.00 |
| 2 | C1-C2-C4-C5 -71°; hydrogen bond N10-H···O3 2.12 Å | 1.64 |
| 3 | C1-C2-C4-C5 -42°; C2 on C4 equatorial; Br9 on C8 equatorial | 5.64 |
| 4 | C1-C2-C4-C5 61°; C2 on C4 equatorial; Br9 on C8 equatorial | 9.30 |
| 5 | C1-C2-C4-C5 63° | 15.73 |